Bonds broken and formed, computed (isolated molecules, 298.15 K, bond dissociation enthalpies in kJ/mol, ±3 kJ/mol)

O=Cc1nc2ccc(C(=O)O)cc2[nH]1 + chlorine (ClCl) → hydrogen chloride (Cl) + O=Cc1nc2c(Cl)cc(C(=O)O)cc2[nH]1: ΔH -114 kJ/mol
  broken: H-C in O=Cc1nc2ccc(C(=O)O)cc2[nH]1 482, Cl-Cl in chlorine (ClCl) 242
  formed: H-Cl in hydrogen chloride (Cl) 431, C-Cl in O=Cc1nc2c(Cl)cc(C(=O)O)cc2[nH]1 407